Proton affinities (computed, gas phase, 298.15 K, from a machine-learned potential, ±0.6 kcal/mol)

COc1cc(N)nc(N(C)C)c1

{"ion_formed": "COc1cc(N)[nH+]c(N(C)C)c1", "atom": "N", "proton_affinity_kcal_per_mol": 237.5}
{"ion_formed": "COc1cc(N)nc([NH+](C)C)c1", "atom": "N", "proton_affinity_kcal_per_mol": 230.5}
{"ion_formed": "COc1cc([NH3+])nc(N(C)C)c1", "atom": "N", "proton_affinity_kcal_per_mol": 219.2}
{"ion_formed": "C[OH+]c1cc(N)nc(N(C)C)c1", "atom": "O", "proton_affinity_kcal_per_mol": 191.7}

COc1cc(O)nc(OC)c1

{"ion_formed": "COc1cc(O)[nH+]c(OC)c1", "atom": "N", "proton_affinity_kcal_per_mol": 225.5}
{"ion_formed": "COc1cc(O)nc([OH+]C)c1", "atom": "O", "proton_affinity_kcal_per_mol": 188.8}
{"ion_formed": "COc1cc([OH+]C)cc(O)n1", "atom": "O", "proton_affinity_kcal_per_mol": 182.7}
{"ion_formed": "COc1cc([OH2+])nc(OC)c1", "atom": "O", "proton_affinity_kcal_per_mol": 181.5}

COc1cc(OC(C)=O)nc(C(N)=O)c1

{"ion_formed": "COc1cc(OC(C)=O)[nH+]c(C(N)=O)c1", "atom": "N", "proton_affinity_kcal_per_mol": 226.7}
{"ion_formed": "COc1cc(OC(C)=O)nc(C(N)=[OH+])c1", "atom": "O", "proton_affinity_kcal_per_mol": 217.4}
{"ion_formed": "C[OH+]c1cc(OC(C)=O)nc(C(N)=O)c1", "atom": "O", "proton_affinity_kcal_per_mol": 178.7}

COc1cc([N+](=O)[O-])cc(N(C)C)n1

{"ion_formed": "COc1cc([N+](=O)[O-])cc(N(C)C)[nH+]1", "atom": "N", "proton_affinity_kcal_per_mol": 222.0}
{"ion_formed": "COc1cc([N+](=O)[O-])cc([NH+](C)C)n1", "atom": "N", "proton_affinity_kcal_per_mol": 214.4}
{"ion_formed": "C[OH+]c1cc([N+](=O)[O-])cc(N(C)C)n1", "atom": "O", "proton_affinity_kcal_per_mol": 185.9}

CS(=O)(=O)c1cc(Br)cc(Br)n1

{"ion_formed": "CS(=O)(=O)c1cc(Br)cc(Br)[nH+]1", "atom": "N", "proton_affinity_kcal_per_mol": 208.8}
{"ion_formed": "CS(=O)(=[OH+])c1cc(Br)cc(Br)n1", "atom": "O", "proton_affinity_kcal_per_mol": 195.5}

CS(=O)(=O)c1cc(C(N)=O)cc(S)n1

{"ion_formed": "CS(=O)(=O)c1cc(C(N)=O)cc(S)[nH+]1", "atom": "N", "proton_affinity_kcal_per_mol": 211.9}
{"ion_formed": "CS(=O)(=O)c1cc(C(N)=[OH+])cc(S)n1", "atom": "O", "proton_affinity_kcal_per_mol": 200.8}
{"ion_formed": "CS(=O)(=[OH+])c1cc(C(N)=O)cc(S)n1", "atom": "O", "proton_affinity_kcal_per_mol": 198.8}
{"ion_formed": "CS(=O)(=O)c1cc(C(N)=O)cc([SH2+])n1", "atom": "S", "proton_affinity_kcal_per_mol": 178.9}

CS(=O)(=O)c1cc(C=O)cc([N+](=O)[O-])n1

{"ion_formed": "CS(=O)(=O)c1cc(C=O)cc([N+](=O)[O-])[nH+]1", "atom": "N", "proton_affinity_kcal_per_mol": 198.1}
{"ion_formed": "CS(=O)(=[OH+])c1cc(C=O)cc([N+](=O)[O-])n1", "atom": "O", "proton_affinity_kcal_per_mol": 189.0}
{"ion_formed": "CS(=O)(=O)c1cc(C=[OH+])cc([N+](=O)[O-])n1", "atom": "O", "proton_affinity_kcal_per_mol": 174.7}

CS(=O)(=O)c1cc(CO)nc([N+](=O)[O-])c1

{"ion_formed": "CS(=O)(=O)c1cc(CO)[nH+]c([N+](=O)[O-])c1", "atom": "N", "proton_affinity_kcal_per_mol": 209.3}
{"ion_formed": "CS(=O)(=[OH+])c1cc(CO)nc([N+](=O)[O-])c1", "atom": "O", "proton_affinity_kcal_per_mol": 186.8}

CS(=O)(=O)c1cc(F)nc(C#N)c1

{"ion_formed": "CS(=O)(=O)c1cc(F)[nH+]c(C#N)c1", "atom": "N", "proton_affinity_kcal_per_mol": 192.3}
{"ion_formed": "CS(=O)(=O)c1cc(F)nc(C#[NH+])c1", "atom": "N", "proton_affinity_kcal_per_mol": 183.2}
{"ion_formed": "CS(=O)(=[OH+])c1cc(F)nc(C#N)c1", "atom": "O", "proton_affinity_kcal_per_mol": 179.8}

CS(=O)(=O)c1cc(F)nc(C=O)c1

{"ion_formed": "CS(=O)(=O)c1cc(F)[nH+]c(C=O)c1", "atom": "N", "proton_affinity_kcal_per_mol": 201.6}
{"ion_formed": "CS(=O)(=O)c1cc(F)nc(C=[OH+])c1", "atom": "O", "proton_affinity_kcal_per_mol": 190.9}
{"ion_formed": "CS(=O)(=[OH+])c1cc(F)nc(C=O)c1", "atom": "O", "proton_affinity_kcal_per_mol": 184.9}

CS(=O)(=O)c1cc(N)nc(C2CC2)c1

{"ion_formed": "CS(=O)(=O)c1cc(N)[nH+]c(C2CC2)c1", "atom": "N", "proton_affinity_kcal_per_mol": 222.1}
{"ion_formed": "CS(=O)(=O)c1cc([NH3+])nc(C2CC2)c1", "atom": "N", "proton_affinity_kcal_per_mol": 204.5}
{"ion_formed": "CS(=O)(=[OH+])c1cc(N)nc(C2CC2)c1", "atom": "O", "proton_affinity_kcal_per_mol": 198.6}

CS(=O)(=O)c1cc(O)cc(O)n1

{"ion_formed": "CS(=O)(=O)c1cc(O)cc(O)[nH+]1", "atom": "N", "proton_affinity_kcal_per_mol": 214.3}
{"ion_formed": "CS(=O)(=[OH+])c1cc(O)cc(O)n1", "atom": "O", "proton_affinity_kcal_per_mol": 199.8}
{"ion_formed": "CS(=O)(=O)c1cc(O)cc([OH2+])n1", "atom": "O", "proton_affinity_kcal_per_mol": 169.2}
{"ion_formed": "CS(=O)(=O)c1cc([OH2+])cc(O)n1", "atom": "O", "proton_affinity_kcal_per_mol": 163.1}